**Bond dissociation enthalpies (computed, isolated molecules, 298.15 K, from a machine-learned potential, ±2 kJ/mol)**

CN(C)C1CC(CN)CCC1=O:

bond	radicals formed	bond dissociation enthalpy (kJ/mol)
C-N	methyl radical, [CH3] + C[N]C1CC(CN)CCC1=O	323
C-N	C[N]C + NCC1C[CH]C(=O)CC1	291
C-C	CN(C)C1C[CH]CCC1=O + [CH2]N	343
C-N	[CH2]C1CCC(=O)C(N(C)C)C1 + amino radical, [NH2]	359
C-H	[CH2]N(C)C1CC(CN)CCC1=O + hydrogen atom, [H]	388
C-H	CN(C)[C]1CC(CN)CCC1=O + hydrogen atom, [H]	332
C-H	CN(C)C1[CH]C(CN)CCC1=O + hydrogen atom, [H]	409
C-H	CN(C)C1C[C](CN)CCC1=O + hydrogen atom, [H]	406
C-H	CN(C)C1CC([CH]N)CCC1=O + hydrogen atom, [H]	386
N-H	CN(C)C1CC(C[NH])CCC1=O + hydrogen atom, [H]	412
C-H	CN(C)C1CC(CN)[CH]CC1=O + hydrogen atom, [H]	414
C-H	CN(C)C1CC(CN)C[CH]C1=O + hydrogen atom, [H]	385

CN(C)C1CC(Cc2ccccc2)CCC1=O:

bond	radicals formed	bond dissociation enthalpy (kJ/mol)
C-N	methyl radical, [CH3] + C[N]C1CC(Cc2ccccc2)CCC1=O	319
C-N	C[N]C + O=C1[CH]CC(Cc2ccccc2)CC1	288
C-C	CN(C)C1C[CH]CCC1=O + benzyl radical, [CH2]c1ccccc1	322
C-C	[CH2]C1CCC(=O)C(N(C)C)C1 + phenyl radical, [c]1ccccc1	430
C-H	[CH2]N(C)C1CC(Cc2ccccc2)CCC1=O + hydrogen atom, [H]	385
C-H	CN(C)[C]1CC(Cc2ccccc2)CCC1=O + hydrogen atom, [H]	328
C-H	CN(C)C1[CH]C(Cc2ccccc2)CCC1=O + hydrogen atom, [H]	412
C-H	CN(C)C1C[C](Cc2ccccc2)CCC1=O + hydrogen atom, [H]	409
C-H	CN(C)C1CC([CH]c2ccccc2)CCC1=O + hydrogen atom, [H]	371
C-H	CN(C)C1CC(Cc2[c]cccc2)CCC1=O + hydrogen atom, [H]	463
C-H	CN(C)C1CC(Cc2c[c]ccc2)CCC1=O + hydrogen atom, [H]	471
C-H	CN(C)C1CC(Cc2cc[c]cc2)CCC1=O + hydrogen atom, [H]	465
C-H	CN(C)C1CC(Cc2ccccc2)[CH]CC1=O + hydrogen atom, [H]	414
C-H	CN(C)C1CC(Cc2ccccc2)C[CH]C1=O + hydrogen atom, [H]	383

CN(C)C1CC(Cl)CCC1=O:

bond	radicals formed	bond dissociation enthalpy (kJ/mol)
C-N	methyl radical, [CH3] + C[N]C1CC(Cl)CCC1=O	324
C-N	C[N]C + O=C1[CH]CC(Cl)CC1	295
C-Cl	CN(C)C1C[CH]CCC1=O + chlorine atom, [Cl]	359
C-H	[CH2]N(C)C1CC(Cl)CCC1=O + hydrogen atom, [H]	389
C-H	CN(C)[C]1CC(Cl)CCC1=O + hydrogen atom, [H]	331
C-H	CN(C)C1[CH]C(Cl)CCC1=O + hydrogen atom, [H]	411
C-H	CN(C)C1C[C](Cl)CCC1=O + hydrogen atom, [H]	407
C-H	CN(C)C1CC(Cl)[CH]CC1=O + hydrogen atom, [H]	414
C-H	CN(C)C1CC(Cl)C[CH]C1=O + hydrogen atom, [H]	391

CN(C)C1CC(S)CCC1=O:

bond	radicals formed	bond dissociation enthalpy (kJ/mol)
C-N	methyl radical, [CH3] + C[N]C1CC(S)CCC1=O	324
C-N	C[N]C + O=C1[CH]CC(S)CC1	296
C-S	CN(C)C1C[CH]CCC1=O + sulfanyl radical, [SH]	315
C-H	[CH2]N(C)C1CC(S)CCC1=O + hydrogen atom, [H]	391
C-H	CN(C)[C]1CC(S)CCC1=O + hydrogen atom, [H]	334
C-H	CN(C)C1[CH]C(S)CCC1=O + hydrogen atom, [H]	414
C-H	CN(C)C1C[C](S)CCC1=O + hydrogen atom, [H]	394
S-H	CN(C)C1CC([S])CCC1=O + hydrogen atom, [H]	367
C-H	CN(C)C1CC(S)[CH]CC1=O + hydrogen atom, [H]	415
C-H	CN(C)C1CC(S)C[CH]C1=O + hydrogen atom, [H]	389

CN(C)C1CC([N+](=O)[O-])CCC1=O:

bond	radicals formed	bond dissociation enthalpy (kJ/mol)
C-N	methyl radical, [CH3] + C[N]C1CC([N+](=O)[O-])CCC1=O	325
C-N	C[N]C + O=C1[CH]CC([N+](=O)[O-])CC1	296
C-H	[CH2]N(C)C1CC([N+](=O)[O-])CCC1=O + hydrogen atom, [H]	392
C-H	CN(C)[C]1CC([N+](=O)[O-])CCC1=O + hydrogen atom, [H]	331
C-H	CN(C)C1[CH]C([N+](=O)[O-])CCC1=O + hydrogen atom, [H]	416
C-H	CN(C)C1C[C]([N+](=O)[O-])CCC1=O + hydrogen atom, [H]	395
C-H	CN(C)C1CC([N+](=O)[O-])[CH]CC1=O + hydrogen atom, [H]	414
C-H	CN(C)C1CC([N+](=O)[O-])C[CH]C1=O + hydrogen atom, [H]	387
C-N	CN(C)C1C[CH]CCC1=O + O=[N+][O-]	261

CN(C)C1CC(c2ccccc2)CCC1=O:

bond	radicals formed	bond dissociation enthalpy (kJ/mol)
C-N	methyl radical, [CH3] + C[N]C1CC(c2ccccc2)CCC1=O	324
C-N	C[N]C + O=C1[CH]CC(c2ccccc2)CC1	294
C-C	CN(C)C1C[CH]CCC1=O + phenyl radical, [c]1ccccc1	429
C-H	[CH2]N(C)C1CC(c2ccccc2)CCC1=O + hydrogen atom, [H]	390
C-H	CN(C)[C]1CC(c2ccccc2)CCC1=O + hydrogen atom, [H]	333
C-H	CN(C)C1[CH]C(c2ccccc2)CCC1=O + hydrogen atom, [H]	410
C-H	CN(C)C1C[C](c2ccccc2)CCC1=O + hydrogen atom, [H]	375
C-H	CN(C)C1CC(c2[c]cccc2)CCC1=O + hydrogen atom, [H]	468
C-H	CN(C)C1CC(c2c[c]ccc2)CCC1=O + hydrogen atom, [H]	471
C-H	CN(C)C1CC(c2cc[c]cc2)CCC1=O + hydrogen atom, [H]	473
C-H	CN(C)C1CC(c2ccccc2)[CH]CC1=O + hydrogen atom, [H]	413
C-H	CN(C)C1CC(c2ccccc2)C[CH]C1=O + hydrogen atom, [H]	387

CN(C)C1CCC(=O)C(C#N)C1:

bond	radicals formed	bond dissociation enthalpy (kJ/mol)
C-N	methyl radical, [CH3] + C[N]C1CCC(=O)C(C#N)C1	326
C-N	C[N]C + N#CC1C[CH]CCC1=O	329
C-C	CN(C)C1C[CH]C(=O)CC1 + [C]#N	462
C-H	[CH2]N(C)C1CCC(=O)C(C#N)C1 + hydrogen atom, [H]	388
C-H	CN(C)[C]1CCC(=O)C(C#N)C1 + hydrogen atom, [H]	388
C-H	CN(C)C1[CH]CC(=O)C(C#N)C1 + hydrogen atom, [H]	413
C-H	CN(C)C1C[CH]C(=O)C(C#N)C1 + hydrogen atom, [H]	389
C-H	CN(C)C1CCC(=O)[C](C#N)C1 + hydrogen atom, [H]	366
C-H	CN(C)C1[CH]C(C#N)C(=O)CC1 + hydrogen atom, [H]	415

CN(C)C1CCC(=O)C(C(=O)O)C1:

bond	radicals formed	bond dissociation enthalpy (kJ/mol)
C-N	methyl radical, [CH3] + C[N]C1CCC(=O)C(C(=O)O)C1	332
C-N	C[N]C + O=C(O)C1C[CH]CCC1=O	334
C-C	CN(C)C1C[CH]C(=O)CC1 + O=[C]O	354
C-O	CN(C)C1CCC(=O)C([C]=O)C1 + hydroxyl radical, [OH]	467
C-H	[CH2]N(C)C1CCC(=O)C(C(=O)O)C1 + hydrogen atom, [H]	394
C-H	CN(C)[C]1CCC(=O)C(C(=O)O)C1 + hydrogen atom, [H]	392
C-H	CN(C)C1[CH]CC(=O)C(C(=O)O)C1 + hydrogen atom, [H]	418
C-H	CN(C)C1C[CH]C(=O)C(C(=O)O)C1 + hydrogen atom, [H]	384
C-H	CN(C)C1CCC(=O)[C](C(=O)O)C1 + hydrogen atom, [H]	361
O-H	CN(C)C1CCC(=O)C(C([O])=O)C1 + hydrogen atom, [H]	465
C-H	CN(C)C1[CH]C(C(=O)O)C(=O)CC1 + hydrogen atom, [H]	422